**Computed enthalpies of isomers (isolated molecules, 298.15 K, from a machine-learned potential, ±0.4 kcal/mol)**

C5H12OSi

| isomer | enthalpy above the lowest of these (kcal/mol) |
| --- | --- |
| [SiH3]OCC1CCC1 | 0.0 |
| C=C(C)[SiH2]CCO | 9.8 |
| COC/C(C)=C\[SiH3] | 24.3 |

C6H9NO2

| isomer | enthalpy above the lowest of these (kcal/mol) |
| --- | --- |
| C=CC/N=C/CC(=O)O | 0.0 |
| C=CC/C=N/CC(=O)O | 1.5 |
| CC#CCCC[N+](=O)[O-] | 79.7 |